Dissociation curves (calculated, gas phase, molecules kept rigid in the shapes that they have in contact, zero with the same shapes far apart, ±0.4 kJ/mol):

C=NN and CNC, H···N:

distance (Å): energy (kJ/mol)
1.73: -11
1.93: -25
2.13: -28
2.33: -27
2.53: -23
2.83: -17
3.13: -12
3.63: -7
4.13: -4
5.13: -1
6.13: -1
8.13: 0

S=CS and Oc1ccccc1, S···H:

1.99: -19
2.19: -31
2.39: -34
2.59: -32
2.79: -28
3.09: -22
3.39: -16
3.89: -9
4.39: -6
5.39: -2
6.39: -1
8.39: 0

CO[SiH2]C(N)=O and C, N···C:

3.23: -3
3.43: -6
3.63: -7
3.83: -6
4.03: -6
4.33: -4
4.63: -3
5.13: -2
5.63: -1
6.63: 0
7.63: 0
9.63: 0